# Electron affinities of radicals (calculated, isolated molecules, 298.15 K, ±1.9 kJ/mol)

radical,anion,electron affinity (kJ/mol)
N#C[CH]C(=O)CN,N#C[CH-]C(=O)CN,291
N#CCC(=O)[CH]N,N#CCC(=O)[CH-]N,156
N#CCC(=O)C[NH],N#CCC(=O)C[NH-],178
C=C[CH]C(=O)CCN,C=C[CH-]C(=O)CCN,189
C=CCC(=O)[CH]CN,C=CCC(=O)[CH-]CN,189
C=CCC(=O)CC[NH],C=CCC(=O)CC[NH-],123
[C]#CC1CCCC1Cl,[C-]#CC1CCCC1Cl,313
[C]#CCC1C=CNC=C1,[C-]#CCC1C=CNC=C1,275
C#CCC1C=C[N]C=C1,C#CCC1C=C[N-]C=C1,155
C=CC=C[C](O)C(C)=O,C=CC=C[C-](O)C(C)=O,167
C=CC=CC([O])C(C)=O,C=CC=CC([O-])C(C)=O,253
[CH2]C(=O)C(O)C=CC=C,C=CC=CC(O)C([CH2-])=O,235